**Electron affinities of radicals (computed, isolated molecules, 298.15 K, ±0.5 kcal/mol)**

radical,anion,electron affinity (kcal/mol)
CC1C[CH]C(=O)C(C)C1,CC1C[CH-]C(=O)C(C)C1,37.5
C[C]1CC(C)CCC1=O,C[C-]1CC(C)CCC1=O,34.2